Computed reaction energies (isolated molecules, 298.15 K, ±0.6 kcal/mol)

{"reaction": "N#CC(O)C(=O)CCF + water (O) → N#CC(O)C(O)(O)CCF", "reaction_enthalpy_kcal_per_mol": -8.8}
{"reaction": "N#CC(O)C(=O)CCF + hydrogen cyanide (C#N) → N#CC(O)C(O)(C#N)CCF", "reaction_enthalpy_kcal_per_mol": -11.2}
{"reaction": "N#CC(O)C(=O)CCF + methanol (CO) → COC(O)(CCF)C(O)C#N", "reaction_enthalpy_kcal_per_mol": -10.3}
{"reaction": "N#CC(O)C(=O)CCF + methylamine (CN) → CN=C(CCF)C(O)C#N + water (O)", "reaction_enthalpy_kcal_per_mol": -3.4}
{"reaction": "N#CC(O)C(=O)CO + methanol (CO) → COC(O)(CO)C(O)C#N", "reaction_enthalpy_kcal_per_mol": -12.1}
{"reaction": "N#CC(O)C(=O)CO + hydrogen ([H][H]) → N#CC(O)C(O)CO", "reaction_enthalpy_kcal_per_mol": -19.8}
{"reaction": "N#CC(O)C(=O)CO + hydroxylamine (NO) → N#CC(O)C(CO)=NO + water (O)", "reaction_enthalpy_kcal_per_mol": -10.3}
{"reaction": "N#CC(O)C(=O)CO + water (O) → NC(=O)C(O)C(=O)CO", "reaction_enthalpy_kcal_per_mol": -29.5}
{"reaction": "NC(=O)CC(=O)CO + hydrogen cyanide (C#N) → N#CC(O)(CO)CC(N)=O", "reaction_enthalpy_kcal_per_mol": -12.6}
{"reaction": "NC(=O)CC(=O)CO → NC(=O)CC(=O)C=O + hydrogen ([H][H])", "reaction_enthalpy_kcal_per_mol": 25.0}
{"reaction": "NC(=O)CC(=O)CO + chlorine (ClCl) → NC(=O)CC(=O)C(O)Cl + hydrogen chloride (Cl)", "reaction_enthalpy_kcal_per_mol": -30.1}
{"reaction": "NC(=O)CC(=O)CO + methylamine (CN) → CN=C(CO)CC(N)=O + water (O)", "reaction_enthalpy_kcal_per_mol": -1.2}
{"reaction": "NCCC(=O)C(O)O + methanol (CO) → COC(O)(CCN)C(O)O", "reaction_enthalpy_kcal_per_mol": -12.7}
{"reaction": "NCCC(=O)C(O)O + chlorine (ClCl) → NC(Cl)CC(=O)C(O)O + hydrogen chloride (Cl)", "reaction_enthalpy_kcal_per_mol": -33.5}
{"reaction": "NCCC(=O)C(O)O + hydrogen ([H][H]) → NCCC(O)C(O)O", "reaction_enthalpy_kcal_per_mol": -18.9}
{"reaction": "NCCC(=O)C(O)O + hydroxylamine (NO) → NCCC(=NO)C(O)O + water (O)", "reaction_enthalpy_kcal_per_mol": -11.2}
{"reaction": "O=C(CBr)C(O)Cl + hydroxylamine (NO) → ON=C(CBr)C(O)Cl + water (O)", "reaction_enthalpy_kcal_per_mol": -11.2}
{"reaction": "O=C(CBr)C(O)Cl + chlorine (ClCl) → O=C(C(O)Cl)C(Cl)Br + hydrogen chloride (Cl)", "reaction_enthalpy_kcal_per_mol": -22.7}
{"reaction": "O=C(CBr)C(O)Cl + methane (C) → CC(=O)CBr + OCCl", "reaction_enthalpy_kcal_per_mol": 4.9}
{"reaction": "O=C(CBr)C(O)Cl + chlorine (ClCl) → O=C(CBr)C(O)(Cl)Cl + hydrogen chloride (Cl)", "reaction_enthalpy_kcal_per_mol": -25.0}
{"reaction": "O=C(CCO)C(O)Br + chlorine (ClCl) → O=C(CC(O)Cl)C(O)Br + hydrogen chloride (Cl)", "reaction_enthalpy_kcal_per_mol": -33.3}
{"reaction": "O=C(CCO)C(O)Br → O=CCC(=O)C(O)Br + hydrogen ([H][H])", "reaction_enthalpy_kcal_per_mol": 20.5}
{"reaction": "O=C(CCO)C(O)Br → O=C(Br)C(=O)CCO + hydrogen ([H][H])", "reaction_enthalpy_kcal_per_mol": 19.6}
{"reaction": "O=C(CCO)C(O)Br + hydrogen chloride (Cl) → O=C(CCO)C(O)Cl + hydrogen bromide (Br)", "reaction_enthalpy_kcal_per_mol": 2.2}
{"reaction": "O=C(CO)C(O)B(O)O + hydroxylamine (NO) → OCC(=NO)C(O)B(O)O + water (O)", "reaction_enthalpy_kcal_per_mol": -4.6}
{"reaction": "O=C(CO)C(O)B(O)O → O=C(CO)C(=O)B(O)O + hydrogen ([H][H])", "reaction_enthalpy_kcal_per_mol": 26.9}
{"reaction": "O=C(CO)C(O)B(O)O → O=CC(=O)C(O)B(O)O + hydrogen ([H][H])", "reaction_enthalpy_kcal_per_mol": 25.0}
{"reaction": "O=C(CO)C(O)B(O)O + chlorine (ClCl) → O=C(CO)C(O)(Cl)B(O)O + hydrogen chloride (Cl)", "reaction_enthalpy_kcal_per_mol": -29.3}
{"reaction": "O=C(CO)C(O)CF + methylamine (CN) → CN=C(CO)C(O)CF + water (O)", "reaction_enthalpy_kcal_per_mol": -0.8}
{"reaction": "O=C(CO)C(O)CF → O=CC(=O)C(O)CF + hydrogen ([H][H])", "reaction_enthalpy_kcal_per_mol": 24.1}
{"reaction": "O=C(CO)C(O)CF + methane (C) → CCF + O=C(CO)CO", "reaction_enthalpy_kcal_per_mol": 3.8}
{"reaction": "O=C(CO)C(O)CF → O=C(C=CF)CO + water (O)", "reaction_enthalpy_kcal_per_mol": 8.2}
{"reaction": "O=C(CO)CCl + chlorine (ClCl) → O=C(CCl)C(O)Cl + hydrogen chloride (Cl)", "reaction_enthalpy_kcal_per_mol": -30.8}
{"reaction": "O=C(CO)CCl + water (O) → OCC(O)(O)CCl", "reaction_enthalpy_kcal_per_mol": -8.4}
{"reaction": "O=C(CO)CCl + methane (C) → ethanol (CCO) + O=CCCl", "reaction_enthalpy_kcal_per_mol": 10.5}
{"reaction": "O=C(CO)CCl + methane (C) → CC(=O)CCl + methanol (CO)", "reaction_enthalpy_kcal_per_mol": 6.0}
{"reaction": "O=C(CO)C[N+](=O)[O-] + methanol (CO) → COC(O)(CO)C[N+](=O)[O-]", "reaction_enthalpy_kcal_per_mol": -12.7}
{"reaction": "O=C(CO)C[N+](=O)[O-] + hydrogen cyanide (C#N) → N#CC(O)(CO)C[N+](=O)[O-]", "reaction_enthalpy_kcal_per_mol": -13.2}
{"reaction": "O=C(CO)C[N+](=O)[O-] + methane (C) → CC(=O)C[N+](=O)[O-] + methanol (CO)", "reaction_enthalpy_kcal_per_mol": 4.5}
{"reaction": "O=C(CO)C[N+](=O)[O-] + chlorine (ClCl) → O=C(CO)C(Cl)[N+](=O)[O-] + hydrogen chloride (Cl)", "reaction_enthalpy_kcal_per_mol": -21.3}
{"reaction": "O=C(C[SiH3])C(O)S + methane (C) → CC(O)S + O=CC[SiH3]", "reaction_enthalpy_kcal_per_mol": 9.3}
{"reaction": "O=C(C[SiH3])C(O)S → O=C(S)C(=O)C[SiH3] + hydrogen ([H][H])", "reaction_enthalpy_kcal_per_mol": 13.1}
{"reaction": "O=C(C[SiH3])C(O)S + chlorine (ClCl) → O=C(C(O)S)C([SiH3])Cl + hydrogen chloride (Cl)", "reaction_enthalpy_kcal_per_mol": -22.9}
{"reaction": "O=C(C[SiH3])C(O)S + hydrogen cyanide (C#N) → N#CC(O)(C[SiH3])C(O)S", "reaction_enthalpy_kcal_per_mol": -9.0}
{"reaction": "O=CC(O)C(=O)CF + hydroxylamine (NO) → O=CC(O)C(CF)=NO + water (O)", "reaction_enthalpy_kcal_per_mol": -12.6}
{"reaction": "O=CC(O)C(=O)CF + hydroxylamine (NO) → O=C(CF)C(O)C=NO + water (O)", "reaction_enthalpy_kcal_per_mol": -13.2}
{"reaction": "O=CC(O)C(=O)CF + methanol (CO) → COC(O)(CF)C(O)C=O", "reaction_enthalpy_kcal_per_mol": -14.3}
{"reaction": "O=CC(O)C(=O)CF + methylamine (CN) → CN=C(CF)C(O)C=O + water (O)", "reaction_enthalpy_kcal_per_mol": -2.7}